Calculated conformers (isolated molecules, atoms numbered as in the SMILES, hydrogens last, from a machine-learned potential, ±0.1 kcal/mol)

FC(F)(F)C/C=N/CBr:

conformer: shape | relative energy (kcal/mol)
- 1: F1-C2-C5-C6 -179°; C2-C5-C6-N7 128°; C6-N7-C8-Br9 -109° | 0.00
- 2: F1-C2-C5-C6 61°; C2-C5-C6-N7 0°; C6-N7-C8-Br9 -180° | 5.27

FC(F)(F)C/C=N\CBr:

- 1: F1-C2-C5-C6 180°; C2-C5-C6-N7 -154°; C6-N7-C8-Br9 -70° | 0.00
- 2: F1-C2-C5-C6 -178°; C2-C5-C6-N7 -118°; C6-N7-C8-Br9 -77° | 0.23
- 3: F1-C2-C5-C6 -177°; C2-C5-C6-N7 -128°; C6-N7-C8-Br9 180° | 2.75

FC(F)(F)C/C=N/CC(F)(F)F:

- 1: F1-C2-C5-C6 60°; C2-C5-C6-N7 126°; C6-N7-C8-C9 -121°; N7-C8-C9-F10 180° | 0.00
- 2: F1-C2-C5-C6 -179°; C2-C5-C6-N7 -128°; C6-N7-C8-C9 -125°; N7-C8-C9-F10 -61° | 0.28

FC(F)(F)C/C=N\CC(F)(F)F:

- 1: F1-C2-C5-C6 60°; C2-C5-C6-N7 -177°; C6-N7-C8-C9 -103°; N7-C8-C9-F10 -179° | 0.00
- 2: F1-C2-C5-C6 -177°; C2-C5-C6-N7 -93°; C6-N7-C8-C9 -123°; N7-C8-C9-F10 -59° | 0.08
- 3: F1-C2-C5-C6 62°; C2-C5-C6-N7 -123°; C6-N7-C8-C9 179°; N7-C8-C9-F10 180° | 0.13
- 4: F1-C2-C5-C6 64°; C2-C5-C6-N7 -123°; C6-N7-C8-C9 -93°; N7-C8-C9-F10 -57° | 0.13